# Conformers, calculated (gas phase, atoms numbered as in the SMILES, hydrogens last, from a machine-learned potential, ±0.004 eV)

## C[C@@H]1CC[C@H](C[C@H](O)C(F)(F)F)CN1

| conformer | shape | ΔE (eV) |
| --- | --- | --- |
| 1 | C4-C5-C6-C7 177°; C5-C6-C7-O8 -56°; C6-C7-O8-H27 -57°; C6-C7-C9-F10 -55°; C1 on C2 axial; C6 on C5 equatorial | 0.000 |
| 2 | C4-C5-C6-C7 -65°; C5-C6-C7-O8 -77°; C6-C7-O8-H27 179°; C6-C7-C9-F10 54°; C1 on C2 axial; C6 on C5 equatorial | 0.050 |
| 3 | C4-C5-C6-C7 177°; C5-C6-C7-O8 -60°; C6-C7-O8-H27 74°; C6-C7-C9-F10 62°; C1 on C2 axial; C6 on C5 equatorial | 0.084 |
| 4 | C4-C5-C6-C7 99°; C5-C6-C7-O8 62°; C6-C7-O8-H27 -60°; C6-C7-C9-F10 72°; C1 on C2 axial; C6 on C5 equatorial | 0.111 |
| 5 | C4-C5-C6-C7 -178°; C5-C6-C7-O8 -61°; C6-C7-O8-H27 178°; C6-C7-C9-F10 -65° | 0.137 |

## C[C@@H]1CN(C(=O)O)[C@@H](SCS(=O)(=O)C2CC2)N[C@@H]1C

| conformer | shape | ΔE (eV) |
| --- | --- | --- |
| 1 | C3-N4-C5-O6 179°; N4-C5-O7-H26 179°; N4-C8-S9-C10 -63°; C8-S9-C10-S11 -94°; S9-C10-S11-O12 -51° | 0.000 |
| 2 | C3-N4-C5-O6 5°; N4-C5-O7-H26 178°; N4-C8-S9-C10 -72°; C8-S9-C10-S11 -88°; S9-C10-S11-O12 57° | 0.055 |
| 3 | C3-N4-C5-O6 -173°; N4-C5-O7-H26 179°; N4-C8-S9-C10 177°; C8-S9-C10-S11 57°; S9-C10-S11-O12 159° | 0.076 |
| 4 | C3-N4-C5-O6 162°; N4-C5-O7-H26 -178°; N4-C8-S9-C10 -128°; C8-S9-C10-S11 -77°; S9-C10-S11-O12 178°; hydrogen bond N17-H···O13 2.15 Å | 0.127 |
| 5 | C3-N4-C5-O6 -177°; N4-C5-O7-H26 179°; N4-C8-S9-C10 -166°; C8-S9-C10-S11 67°; S9-C10-S11-O12 156° | 0.245 |

## C[C@@H]1CN(C(=O)O)[C@@H](SCS(=O)(=O)C2CC2)N[C@H]1C

| conformer | shape | ΔE (eV) |
| --- | --- | --- |
| 1 | C3-N4-C5-O6 179°; N4-C5-O7-H26 179°; N4-C8-S9-C10 -96°; C8-S9-C10-S11 -81°; S9-C10-S11-O12 57° | 0.000 |
| 2 | C3-N4-C5-O6 -1°; N4-C5-O7-H26 179°; N4-C8-S9-C10 -133°; C8-S9-C10-S11 -77°; S9-C10-S11-O12 -174°; hydrogen bond N17-H···O13 2.11 Å | 0.003 |
| 3 | C3-N4-C5-O6 177°; N4-C5-O7-H26 180°; N4-C8-S9-C10 -120°; C8-S9-C10-S11 -77°; S9-C10-S11-O12 174°; hydrogen bond N17-H···O13 2.28 Å | 0.008 |
| 4 | C3-N4-C5-O6 6°; N4-C5-O7-H26 -179°; N4-C8-S9-C10 -178°; C8-S9-C10-S11 82°; S9-C10-S11-O12 70° | 0.157 |
| 5 | C3-N4-C5-O6 6°; N4-C5-O7-H26 177°; N4-C8-S9-C10 -67°; C8-S9-C10-S11 -88°; S9-C10-S11-O12 55° | 0.203 |

## C[C@@H]1CN(C(=O)O)[C@H](SCS(=O)(=O)C2CC2)N[C@H]1C

| conformer | shape | ΔE (eV) |
| --- | --- | --- |
| 1 | C3-N4-C5-O6 -167°; N4-C5-O7-H26 -176°; N4-C8-S9-C10 68°; C8-S9-C10-S11 -101°; S9-C10-S11-O12 -177° | 0.000 |
| 2 | C3-N4-C5-O6 -172°; N4-C5-O7-H26 179°; N4-C8-S9-C10 -180°; C8-S9-C10-S11 -72°; S9-C10-S11-O12 60° | 0.005 |
| 3 | C3-N4-C5-O6 -169°; N4-C5-O7-H26 178°; N4-C8-S9-C10 175°; C8-S9-C10-S11 -68°; S9-C10-S11-O12 71° | 0.009 |
| 4 | C3-N4-C5-O6 -161°; N4-C5-O7-H26 178°; N4-C8-S9-C10 111°; C8-S9-C10-S11 71°; S9-C10-S11-O12 -66° | 0.106 |
| 5 | C3-N4-C5-O6 -161°; N4-C5-O7-H26 178°; N4-C8-S9-C10 118°; C8-S9-C10-S11 67°; S9-C10-S11-O12 -71° | 0.109 |

## CSC(=O)CCC(=O)CF

| conformer | shape | ΔE (eV) |
| --- | --- | --- |
| 1 | C1-S2-C3-O4 1°; S2-C3-C5-C6 -166°; C3-C5-C6-C7 67°; C5-C6-C7-O8 9°; C6-C7-C9-F10 -12° | 0.000 |
| 2 | C1-S2-C3-O4 0°; S2-C3-C5-C6 -172°; C3-C5-C6-C7 67°; C5-C6-C7-O8 13°; C6-C7-C9-F10 -9° | 0.001 |
| 3 | C1-S2-C3-O4 1°; S2-C3-C5-C6 -173°; C3-C5-C6-C7 67°; C5-C6-C7-O8 17°; C6-C7-C9-F10 -14° | 0.001 |
| 4 | C1-S2-C3-O4 -2°; S2-C3-C5-C6 141°; C3-C5-C6-C7 172°; C5-C6-C7-O8 -3°; C6-C7-C9-F10 0° | 0.047 |

## CC(C)[C@@H]1CC[C@@H](c2ccc([N+](=O)[O-])cc2)C1

| conformer | shape | ΔE (eV) |
| --- | --- | --- |
| 1 | C1-C2-C4-C5 179°; C6-C7-C8-C9 -111°; C10-C11-N12-O13 178° | 0.000 |
| 2 | C1-C2-C4-C5 -60°; C6-C7-C8-C9 20°; C10-C11-N12-O13 2° | 0.022 |
| 3 | C1-C2-C4-C5 -55°; C6-C7-C8-C9 169°; C10-C11-N12-O13 -180° | 0.033 |
| 4 | C1-C2-C4-C5 -169°; C6-C7-C8-C9 58°; C10-C11-N12-O13 180° | 0.043 |
| 5 | C1-C2-C4-C5 -178°; C6-C7-C8-C9 68°; C10-C11-N12-O13 -180° | 0.060 |